Calculated conformers (isolated molecules, atoms numbered as in the SMILES, hydrogens last, from a machine-learned potential, ±0.1 kcal/mol)

CC(=O)[C@H]1CCC=C[C@H]1c1ccc(C#N)cc1

conformer: shape | energy above the lowest (kcal/mol)
1: C1-C2-C4-C5 -21°; C8-C9-C10-C11 -144° | 0.00
2: C1-C2-C4-C5 159°; C8-C9-C10-C11 38° | 0.86
3: C1-C2-C4-C5 129°; C8-C9-C10-C11 -145° | 1.39
4: C1-C2-C4-C5 -73°; C8-C9-C10-C11 -161° | 4.08

CC(=O)[C@H]1CCC=C[C@@H]1c1ccc(C#N)cc1

1: C1-C2-C4-C5 94°; C8-C9-C10-C11 -43° | 0.00
2: C1-C2-C4-C5 54°; C8-C9-C10-C11 -30° | 1.73
3: C1-C2-C4-C5 -76°; C8-C9-C10-C11 119° | 2.70

NS(=O)(=O)c1ccc2[nH]nnc2n1

1: H14-N1-S2-O3 -176°; N1-S2-C5-C6 -175° | 0.00
2: H14-N1-S2-O3 -147°; N1-S2-C5-C6 127° | 1.49

CN(C)/C=C/[C@H]1C[C@@H]1CN

1: C1-N2-C4-C5 -145°; C4-C5-C6-C7 -111°; C7-C8-C9-N10 -155°; C8-C9-N10-H25 -179° | 0.00
2: C1-N2-C4-C5 9°; C4-C5-C6-C7 -99°; C7-C8-C9-N10 -152°; C8-C9-N10-H25 -64° | 0.41
3: C1-N2-C4-C5 9°; C4-C5-C6-C7 -98°; C7-C8-C9-N10 85°; C8-C9-N10-H25 -60° | 0.62
4: C1-N2-C4-C5 7°; C4-C5-C6-C7 -25°; C7-C8-C9-N10 80°; C8-C9-N10-H25 63° | 1.82
5: C1-N2-C4-C5 146°; C4-C5-C6-C7 81°; C7-C8-C9-N10 -149°; C8-C9-N10-H25 -62° | 1.91